A distorted molecule: calculated positions (Å) and forces (meV/Å, ±9); atoms in the order of the SMILES, hydrogens last

**O=C(C[SiH3])OCc1ccc(C(F)(F)F)cc1**

Energy above the relaxed shape: 9668 meV

Positions:
O1 -2.509 0.612 1.582
C2 -1.454 -0.047 2.170
C3 -1.496 -1.197 3.149
Si4 -1.065 -2.706 1.862
O5 -0.341 0.619 2.521
C6 0.054 1.707 1.458
C7 0.261 1.327 0.092
C8 -0.691 1.363 -0.912
C9 -0.214 0.658 -2.137
C10 0.926 0.261 -2.433
C11 1.419 0.018 -3.878
F12 0.449 -0.301 -4.560
F13 1.747 1.183 -4.478
F14 2.215 -0.876 -3.926
C15 1.807 0.600 -1.527
C16 1.444 0.953 -0.177
H17 -2.636 -1.278 3.462
H18 -0.768 -1.255 3.749
H19 0.390 -2.476 1.384
H20 -0.943 -4.007 2.633
H21 -2.213 -2.867 0.695
H22 -1.107 2.372 1.652
H23 0.783 2.200 1.859
H24 -1.502 1.569 -0.481
H25 -1.134 0.751 -2.847
H26 3.103 0.078 -1.710
H27 2.265 0.862 0.586

Forces:
O1 5578 -4385 2077
C2 -4725 4954 1546
C3 -8577 -1519 -7734
Si4 -665 -258 -133
O5 1572 505 -3672
C6 -10165 -104 1991
C7 -4489 1137 1025
C8 8594 -4233 -3393
C9 -14897 5508 1579
C10 6356 -713 -4433
C11 -3854 5814 3920
F12 -6402 -2667 -3974
F13 2205 665 618
F14 6959 -4943 -486
C15 8028 -2480 4817
C16 8955 -2637 -2995
H17 2699 -151 -184
H18 5136 193 4976
H19 -1227 80 42
H20 -278 583 -323
H21 1695 340 1512
H22 3765 -1414 -1116
H23 4215 2559 2575
H24 -7571 1660 1420
H25 2038 -894 534
H26 -3979 2046 623
H27 -970 353 -814

Bond to hydrogen, length, relaxed length, force on H away from its neighbour:
C3–H17 1.185 1.089 -2635
C3–H18 0.945 1.088 7103
Si4–H19 1.549 1.474 -1154
Si4–H20 1.517 1.475 -686
Si4–H21 1.645 1.472 -2289
C6–H22 1.352 1.087 -4089
C6–H23 0.967 1.087 5549
C8–H24 0.941 1.081 7537
C9–H25 1.166 1.080 -2005
C15–H26 1.409 1.080 -4498
C16–H27 1.124 1.082 -1289